Geometry (computed, isolated molecules, Å, at the energy minimum)

22
C8H8F3NOS
N 1.7257 3.1050 1.7907
H 2.7397 -0.9404 0.4398
C -2.3041 -1.8754 -1.1197
F -3.1878 -1.5113 -0.1803
H -1.5392 1.4274 -0.0528
H 0.7437 -2.1368 -0.6355
S 2.5869 1.7083 1.9462
C 0.5255 1.5546 0.5294
O -1.4415 -0.9019 -1.4165
H 1.2263 -0.6490 -1.4490
F -1.7017 -2.9810 -0.6567
C 1.7016 -0.6951 0.6620
H -1.0035 -0.8248 0.6113
C -0.5820 -0.4757 -0.3336
F -2.9717 -2.1941 -2.2127
H 1.4172 -1.2881 1.5342
C -0.5674 1.0419 -0.3615
H -0.0002 3.6936 0.8222
C 0.6777 2.8757 1.0263
H -0.4054 1.3611 -1.3935
C 1.5520 0.7620 0.9759
C 0.8085 -1.0561 -0.5261
SMILES: FC(F)(F)O[C@H]1CCc2sncc2C1